Tautomers, computed (gas phase, 298.15 K, machine-learned potential, ±0.02 eV)

tautomer A,tautomer B,ΔH (A to B) (eV),ΔG (A to B) (eV),B at equilibrium (%)
C=CC1CC(Cc2ccccc2)=C(O)O1,C=CC1CC(Cc2ccccc2)C(=O)O1,-1.054,-1.009,>99
C=CC1CC(Cl)=C(O)O1,C=CC1CC(Cl)C(=O)O1,-1.007,-0.985,>99
C=CC1=C(O)OC(Cl)C1,C=CC1CC(Cl)OC1=O,-0.745,-0.728,>99
C=CC1=C(O)OC(N(C)C)C1,C=CC1CC(N(C)C)OC1=O,-0.690,-0.675,>99
C=CC1C=C(N)C(O)O1,C=CC1CC(N)C(=O)O1,-0.845,-0.847,>99
C=CC1CC(N)=C(O)O1,C=CC1CC(N)C(=O)O1,-1.076,-1.042,>99
C=CC1CC(=N)C(O)O1,C=CC1CC(N)C(=O)O1,-0.877,-0.877,>99
C=CC1=C(O)OC(NC(C)=O)C1,C=CC1CC(NC(C)=O)OC1=O,-0.694,-0.660,>99
C=CC1=C(O)OC(NC(=C)O)C1,C=CC1CC(NC(C)=O)OC1=O,-1.732,-1.752,>99
C=CC1=C(O)OC(N=C(C)O)C1,C=CC1CC(NC(C)=O)OC1=O,-1.226,-1.233,>99
C=CC1CC(N=C(C)O)OC1=O,C=CC1CC(NC(C)=O)OC1=O,-0.422,-0.436,>99
C=CC1CC(OC(C)=O)=C(O)O1,C=CC1CC(OC(C)=O)C(=O)O1,-1.066,-1.076,>99
C=CC1CC(OC(=C)O)=C(O)O1,C=CC1CC(OC(C)=O)C(=O)O1,-2.311,-2.326,>99
C=CC1CC(OC(=C)O)C(=O)O1,C=CC1CC(OC(C)=O)C(=O)O1,-1.052,-1.113,>99
C=CC1=C(O)OC(OC(C)=O)C1,C=CC1CC(OC(C)=O)OC1=O,-0.768,-0.752,>99
C=CC1CC(OC(=C)O)OC1=O,C=CC1CC(OC(C)=O)OC1=O,-1.110,-1.127,>99
C=CC1=C(O)OC(OC(=C)O)C1,C=CC1CC(OC(C)=O)OC1=O,-1.826,-1.841,>99